Geometry and vibrations (computed, isolated molecules, Å, at the energy minimum)

CC(C)(C)[C@]1(Cl)[C@H](C(N)=O)C[C@H]2CC[C@H]21, C12H20ClNO:

35
CC(C)(C)[C@]1(Cl)[C@H](C(N)=O)C[C@H]2CC[C@H]21 C12H20ClNO
H 3.5461 -0.6867 -0.5535
H -2.9476 -2.7397 0.8856
C 2.9150 0.0460 1.4803
C 0.3586 0.1878 1.9515
H 0.4140 -1.7828 1.1136
H -1.4067 -2.9465 0.1370
H -0.0481 0.2070 -3.1571
C -0.8342 0.6045 -1.1579
C -2.2026 -0.0265 -1.4399
H -0.9984 1.6838 -3.0041
C 0.1587 -0.3691 -0.4434
C -0.1823 -0.8763 0.9937
C -1.0687 1.8555 -0.3019
H 1.6272 1.8719 1.3836
H 2.9710 -0.5674 2.3790
O -2.3820 -0.5571 1.9180
H -2.7942 0.6889 -2.0119
H -1.6171 1.6201 0.6079
C 2.7126 -0.7038 0.1443
H -2.1132 -0.9352 -2.0319
Cl 0.3437 -1.8443 -1.5103
C 1.5431 0.2511 -0.2074
H 1.8148 0.9667 -0.9760
H -0.1368 2.3568 -0.0423
H 3.7733 0.7142 1.4606
H 0.6119 -0.2553 2.9149
H -2.7563 -0.2426 -0.5305
N -1.9730 -2.5003 0.8375
H -0.4073 0.9343 2.1377
C -0.2599 1.0543 -2.5081
C 1.5821 0.7923 1.2563
H 0.6477 1.6449 -2.4021
H 2.3981 -1.7370 0.2690
H -1.6702 2.5575 -0.8805
C -1.6194 -1.2668 1.2882

Vibrational wavenumbers, cm⁻¹: 57, 82, 100, 112, 148, 159, 206, 220, 234, 249, 280, 292, 315, 333, 338, 366, 383, 401, 422, 435, 442, 449, 531, 554, 609, 622, 670, 730, 755, 794, 818, 856, 863, 896, 898, 951, 954, 958, 962, 968, 982, 1029, 1037, 1054, 1064, 1071, 1112, 1119, 1148, 1157, 1190, 1206, 1233, 1248, 1256, 1260, 1266, 1267, 1287, 1296, 1320, 1328, 1344, 1352, 1403, 1406, 1427, 1436, 1485, 1492, 1494, 1498, 1506, 1510, 1520, 1526, 1539, 1633, 1761, 3039, 3045, 3050, 3055, 3059, 3068, 3082, 3089, 3109, 3113, 3114, 3119, 3130, 3133, 3136, 3146, 3148, 3155, 3575, 3710
Zero-point energy: 806.0 kJ/mol
Entropy at 298.15 K (vibrations below 60 cm^-1 counted as 60): 506.0 J/(mol K)
Rotational constants (GHz): 0.655, 0.543, 0.473

Fc1[nH]nc(NCCC[C@H]2CC[C@@H]3C[C@@H]3C2)c1S, C13H20FN3S:

38
Fc1[nH]nc(NCCC[C@H]2CC[C@@H]3C[C@@H]3C2)c1S C13H20FN3S
H -1.0100 4.7605 -0.5012
S 3.2031 -3.5576 -2.9514
C -1.1150 3.9198 0.1853
C 0.9624 0.6663 0.5135
F 0.6770 -5.7160 -2.7128
C -0.2492 1.5846 0.6477
H 3.2102 -1.8983 -0.5933
C -3.1348 2.6372 1.2384
N 0.5585 -3.5635 0.0165
H -3.2009 3.9154 -0.5501
H -0.9740 4.3237 1.1911
H -2.5268 2.5606 2.1299
C -2.5154 3.3427 0.0590
C -1.5154 0.9228 0.1026
H -0.3886 1.8110 1.7123
C 2.1041 -1.5023 1.1631
C 0.8687 -0.6239 1.3149
H 1.8545 1.2164 0.8321
H 2.6683 -2.5728 -3.6873
C 0.9116 -4.7548 -1.8454
N 0.1480 -4.6179 -0.7606
C -2.7097 1.8463 0.0360
H -0.0002 -1.2078 1.0136
H -4.1913 2.7645 1.4203
H 2.9953 -0.9339 1.4311
H -1.2875 0.5710 -0.9096
H 2.0302 -2.3585 1.8388
C 1.8792 -3.7820 -1.8420
H 1.1077 0.4240 -0.5434
H 0.9527 3.3146 0.1711
H -3.5170 1.4870 -0.5886
H -1.7736 0.0400 0.6906
C 1.5994 -3.0668 -0.6380
C -0.0198 2.8957 -0.0972
H -0.6427 -5.1691 -0.4884
H 0.0123 2.6759 -1.1696
N 2.2845 -1.9648 -0.2054
H 0.7443 -0.3898 2.3761

Vibrational wavenumbers, cm⁻¹: 14, 19, 27, 64, 94, 114, 130, 151, 167, 181, 221, 236, 240, 266, 294, 301, 341, 345, 386, 423, 433, 446, 468, 484, 505, 539, 582, 653, 655, 723, 729, 757, 776, 781, 806, 815, 854, 863, 898, 921, 935, 966, 976, 1002, 1012, 1022, 1048, 1054, 1081, 1101, 1110, 1117, 1126, 1139, 1153, 1155, 1178, 1197, 1205, 1208, 1239, 1253, 1281, 1294, 1308, 1321, 1330, 1342, 1356, 1369, 1383, 1389, 1394, 1405, 1407, 1416, 1426, 1477, 1483, 1490, 1495, 1496, 1500, 1506, 1509, 1564, 1611, 1650, 2665, 2989, 3003, 3007, 3013, 3020, 3025, 3032, 3052, 3062, 3067, 3078, 3083, 3110, 3131, 3152, 3164, 3222, 3616, 3701
Zero-point energy: 845.6 kJ/mol
Entropy at 298.15 K (vibrations below 60 cm^-1 counted as 60): 569.1 J/(mol K)
Rotational constants (GHz): 0.721, 0.141, 0.135

CC(C)[C@H]1CCC[C@H](N[C@]2([N+](=O)[O-])C[C@H]2Cn2cncn2)C1, C15H25N5O2:

47
CC(C)[C@H]1CCC[C@H](N[C@]2([N+](=O)[O-])C[C@H]2Cn2cncn2)C1 C15H25N5O2
H 0.8424 -2.7906 1.5906
C -1.1823 -0.1327 1.9301
C 0.1156 -1.7213 3.3208
H 0.7020 5.1789 -4.0525
C 1.1111 -1.9101 2.1789
H -0.7980 0.6963 2.5318
H -2.7787 -4.5178 2.6455
H 2.3988 0.5571 -2.1944
C 0.4094 0.8427 -1.2813
C 1.8705 1.1079 -1.4322
H 4.6814 4.1105 -4.5478
N 1.7461 3.3370 -3.8376
H -3.8148 -3.0378 1.0691
H -1.1676 1.2455 -0.1394
C -1.2908 -1.3802 2.8117
C 0.7344 2.4027 -3.3886
H -0.6056 -1.1688 0.1479
N 2.8111 5.1560 -4.4299
C 1.1585 -0.6861 1.2675
H -0.2349 2.8490 -3.6088
H -3.9431 -1.6374 2.1316
H -1.3210 -2.9831 1.3622
C 0.8792 2.1290 -1.9150
N 3.0323 2.9480 -3.9829
N -0.2202 0.9062 -0.0294
H -2.1648 0.1706 1.5641
O 0.5119 -0.6622 -3.0999
H 0.0970 -2.6079 3.9537
H 1.8379 -0.8701 0.4343
H -3.1096 -1.5057 0.5789
H 2.1057 -2.1027 2.5826
O -1.3985 -0.3467 -2.1284
C -3.2840 -2.1584 1.4331
C -0.2335 -0.3345 0.7579
H -2.9535 -3.3066 3.9142
C -1.9876 -2.5712 2.1249
C 1.6378 4.6491 -4.1023
H 0.4607 -0.8969 3.9518
H -1.3858 -4.0568 3.6140
H -1.9128 -1.1161 3.6745
N -0.1994 -0.1464 -2.2519
H 0.7156 2.9837 -1.2721
H 2.4021 1.3129 -0.5175
C -2.2856 -3.6774 3.1336
C 3.6266 4.0738 -4.3404
H 1.5435 0.1759 1.8208
H 0.8405 1.4925 -3.9738

Vibrational wavenumbers, cm⁻¹: 15, 23, 31, 36, 43, 60, 64, 101, 116, 139, 146, 185, 211, 212, 242, 255, 290, 309, 329, 332, 358, 379, 384, 396, 417, 433, 468, 478, 507, 533, 556, 575, 652, 662, 691, 731, 768, 783, 808, 817, 826, 860, 865, 869, 884, 890, 905, 910, 922, 931, 950, 970, 976, 981, 984, 1001, 1010, 1034, 1058, 1069, 1081, 1087, 1106, 1122, 1130, 1144, 1151, 1168, 1186, 1194, 1200, 1219, 1229, 1234, 1257, 1281, 1295, 1308, 1313, 1318, 1323, 1346, 1353, 1360, 1370, 1378, 1379, 1388, 1390, 1390, 1401, 1406, 1407, 1420, 1424, 1444, 1486, 1487, 1491, 1494, 1495, 1500, 1504, 1508, 1510, 1513, 1519, 1529, 1552, 1596, 2980, 3001, 3022, 3024, 3024, 3028, 3030, 3033, 3042, 3075, 3075, 3081, 3086, 3091, 3097, 3104, 3114, 3122, 3137, 3169, 3173, 3260, 3271, 3272, 3526
Zero-point energy: 1068.6 kJ/mol
Entropy at 298.15 K (vibrations below 60 cm^-1 counted as 60): 635.3 J/(mol K)
Rotational constants (GHz): 0.766, 0.112, 0.107

CC(C)[C@H]1CCC[C@@H](N[C@]2([N+](=O)[O-])C[C@H]2Cn2cncn2)C1, C15H25N5O2:

47
CC(C)[C@H]1CCC[C@@H](N[C@]2([N+](=O)[O-])C[C@H]2Cn2cncn2)C1 C15H25N5O2
H 0.2499 -4.4012 1.4064
H -2.3035 -0.8117 3.0708
H -1.2435 2.8246 -1.8869
H -0.1888 1.8126 2.6151
H -1.8619 -0.7376 -2.9267
C -0.9078 1.7729 -0.0354
H 0.9353 4.6944 0.5287
H -3.1042 1.4225 -2.6983
H 1.3416 1.9662 1.7612
H -3.1133 0.5231 -1.1913
N 0.1443 -2.4366 2.0250
C -1.4069 0.1220 -2.4333
C -1.8230 2.2440 -1.1634
C 0.1484 0.8102 -0.5819
N -0.1826 -0.7598 3.3917
H 2.4614 -3.9219 -1.0110
C 0.7264 -1.5465 2.8438
N 0.4819 -1.3034 -1.9275
N 2.4833 -1.3956 -0.4792
H 1.4965 3.3071 -0.3908
H 0.7620 0.4397 0.2419
H 0.8179 1.3380 -1.2676
C -2.4677 1.0685 -1.8862
H 1.7910 -3.5247 1.4483
C 1.2584 -2.0697 -1.0534
H -1.5290 1.2057 0.6711
C -0.3132 2.9509 0.7564
N -1.1933 -2.2376 2.0089
C -0.4811 -0.3670 -1.3296
H 0.1112 4.2438 -0.9584
H -1.1688 3.5568 1.0743
C 0.5382 -3.1296 -0.2675
C 1.5081 -3.5325 -1.3392
C 0.6041 3.8471 -0.0721
C -1.3352 -1.2240 2.8466
C 0.7426 -3.4552 1.1864
H 1.0490 -0.8568 -2.6362
H -0.8078 0.6475 -3.1860
H -1.0730 -0.9499 -0.6157
C 0.4169 2.4885 2.0129
H 1.1225 -3.9026 -2.2754
H -0.5021 -3.1594 -0.5612
H 0.6885 3.3456 2.6297
O 2.8942 -0.4208 -1.0803
H 1.7911 -1.5082 2.9976
O 3.0305 -1.8907 0.4990
H -2.5887 2.9111 -0.7608

Vibrational wavenumbers, cm⁻¹: 10, 26, 41, 45, 54, 70, 77, 90, 125, 146, 163, 187, 224, 234, 250, 258, 263, 300, 313, 333, 344, 362, 378, 395, 421, 441, 454, 465, 479, 523, 557, 571, 622, 658, 689, 692, 735, 759, 794, 828, 844, 851, 863, 872, 886, 893, 904, 919, 930, 952, 954, 960, 971, 976, 1003, 1008, 1030, 1033, 1048, 1073, 1078, 1095, 1107, 1129, 1139, 1142, 1150, 1168, 1185, 1200, 1216, 1228, 1241, 1243, 1248, 1277, 1294, 1308, 1310, 1324, 1329, 1342, 1353, 1356, 1366, 1374, 1381, 1384, 1388, 1398, 1399, 1402, 1409, 1412, 1427, 1442, 1479, 1486, 1489, 1491, 1494, 1495, 1504, 1504, 1508, 1513, 1516, 1518, 1550, 1598, 2979, 3003, 3005, 3019, 3022, 3022, 3028, 3030, 3036, 3068, 3078, 3079, 3083, 3084, 3098, 3105, 3117, 3121, 3149, 3174, 3188, 3254, 3264, 3268, 3544
Zero-point energy: 1068.0 kJ/mol
Entropy at 298.15 K (vibrations below 60 cm^-1 counted as 60): 630.1 J/(mol K)
Rotational constants (GHz): 0.358, 0.244, 0.210

CCc1ccc2c(S)c[nH]c2c1, C10H11NS:

23
CCc1ccc2c(S)c[nH]c2c1 C10H11NS
S 2.3166 -3.7920 0.4684
H -1.1262 2.6439 2.0833
C -1.0508 0.6961 0.1219
H -0.4382 1.1943 -1.8772
C -1.9992 1.8564 0.2620
C -1.3982 2.9926 1.0877
C 0.0044 -1.2546 1.1489
H -2.9218 1.5129 0.7334
C -0.3142 0.5206 -1.0385
H 1.5014 -0.5183 -3.0045
C 1.7471 -2.3960 -0.4248
C -0.8826 -0.1971 1.2027
H 3.0872 -3.1370 1.3474
N 1.4178 -0.9565 -2.1075
H -2.2689 2.2271 -0.7279
C 2.1187 -2.0657 -1.7006
H 0.1132 -1.9366 1.9811
C 0.7564 -1.4388 -0.0171
H -2.1033 3.8161 1.1951
H -0.4950 3.3733 0.6119
C 0.5815 -0.5486 -1.0931
H 2.8312 -2.5471 -2.3471
H -1.4772 -0.0450 2.0947

Vibrational wavenumbers, cm⁻¹: 40, 72, 147, 162, 182, 219, 226, 276, 322, 360, 412, 429, 453, 480, 529, 611, 619, 658, 760, 769, 787, 807, 814, 831, 866, 935, 957, 969, 993, 1025, 1080, 1093, 1107, 1152, 1175, 1239, 1260, 1282, 1316, 1344, 1359, 1375, 1412, 1425, 1486, 1495, 1503, 1513, 1542, 1559, 1617, 1674, 2673, 3037, 3040, 3080, 3117, 3118, 3169, 3171, 3194, 3266, 3688
Zero-point energy: 486.1 kJ/mol
Entropy at 298.15 K (vibrations below 60 cm^-1 counted as 60): 436.1 J/(mol K)
Rotational constants (GHz): 2.020, 0.450, 0.383